Conformers of C=CO[C@@H](F)/C=C/c1cccs1 (calculated, isolated molecules, atoms numbered as in the SMILES, hydrogens last, from a machine-learned potential, ±0.4 kJ/mol)

{"conformer": "1", "shape": "C1-C2-O3-C4 -12°; C2-O3-C4-F5 74°; O3-C4-C6-C7 7°; C6-C7-C8-C9 178°", "energy_above_the_lowest_kj_per_mol": 0.0}
{"conformer": "2", "shape": "C1-C2-O3-C4 -12°; C2-O3-C4-F5 74°; O3-C4-C6-C7 -126°; C6-C7-C8-C9 -179°", "energy_above_the_lowest_kj_per_mol": 0.2}
{"conformer": "3", "shape": "C1-C2-O3-C4 -174°; C2-O3-C4-F5 73°; O3-C4-C6-C7 9°; C6-C7-C8-C9 179°", "energy_above_the_lowest_kj_per_mol": 2.1}
{"conformer": "4", "shape": "C1-C2-O3-C4 -177°; C2-O3-C4-F5 71°; O3-C4-C6-C7 -128°; C6-C7-C8-C9 177°", "energy_above_the_lowest_kj_per_mol": 2.6}
{"conformer": "5", "shape": "C1-C2-O3-C4 -12°; C2-O3-C4-F5 74°; O3-C4-C6-C7 -126°; C6-C7-C8-C9 0°", "energy_above_the_lowest_kj_per_mol": 5.0}